**Bond lengths and angles, calculated (gas phase, atoms numbered as in the SMILES, hydrogens last)**

C[C@H]1[C@@H](C#N)C[C@H]1C(C)(C)CP(C)C

bond,length (Å)
C1-C2,1.518
C2-C3,1.562
C3-C4,1.454
C4#N5,1.157
C3-C6,1.547
C6-C7,1.542
C7-C8,1.530
C8-C9,1.531
C8-C10,1.530
C8-C11,1.538
C11-P12,1.854
P12-C13,1.837
P12-C14,1.839
C7-C2,1.560

angle,value (degrees)
C1-C2-C3,112.5
C1-C2-C7,118.7
C3-C2-C7,86.1
C2-C3-C4,118.2
C2-C3-C6,88.7
C4-C3-C6,118.2
C3-C4-N5,178.2
C3-C6-C7,87.2
C6-C7-C8,121.8
C6-C7-C2,88.9
C8-C7-C2,125.4
C7-C8-C9,107.1
C7-C8-C10,113.9
C7-C8-C11,109.3

C/C(=C/C(F)F)S(C)(=O)=O

bond,length (Å)
C1-C2,1.497
C2=C3,1.335
C3-C4,1.501
C4-F5,1.367
C4-F6,1.358
C2-S7,1.782
S7-C8,1.764
S7=O9,1.433
S7=O10,1.432

angle,value (degrees)
C1-C2-C3,123.6
C1-C2-S7,114.5
C3-C2-S7,121.8
C2-C3-C4,127.8
C3-C4-F5,109.4
C3-C4-F6,108.0
F5-C4-F6,106.8
C2-S7-C8,102.9
C2-S7-O9,109.4
C2-S7-O10,106.8
C8-S7-O9,108.0
C8-S7-O10,108.3
O9-S7-O10,120.1

C=CCOCOCS(C)(=O)=O

bond,length (Å)
C1=C2,1.332
C2-C3,1.495
C3-O4,1.430
O4-C5,1.390
C5-O6,1.423
O6-C7,1.398
C7-S8,1.794
S8-C9,1.764
S8=O10,1.434
S8=O11,1.435

angle,value (degrees)
C1-C2-C3,123.4
C2-C3-O4,111.7
C3-O4-C5,113.5
O4-C5-O6,111.7
C5-O6-C7,113.4
O6-C7-S8,111.8
C7-S8-C9,103.1
C7-S8-O10,106.8
C7-S8-O11,108.3
C9-S8-O10,109.1
C9-S8-O11,107.8
O10-S8-O11,120.4